Proton affinities (calculated, gas phase, 298.15 K, ±0.5 kcal/mol):

C=CCCC1CC(O)(OCC)CS1

ion formed: atom, proton affinity (kcal/mol)
C=CCCC1CC(O)(OCC)C[SH+]1: S, 208.6
C=CCCC1CC(O)([OH+]CC)CS1: O, 202.3

C=C(C)CC(=O)OO[N+](=O)[O-]

C=C(C)CC(=[OH+])OO[N+](=O)[O-]: O, 187.1

NCc1nnoc1N

Nc1onnc1C[NH3+]: N, 213.0
NCc1n[nH+]oc1N: N, 208.5
NCc1[nH+]noc1N: N, 207.2
NCc1nnoc1[NH3+]: N, 200.8